# Calculated bond dissociation enthalpies of CC(C)C(F)Cc1ccccc1 (gas phase, 298.15 K, from a machine-learned potential, ±0.5 kcal/mol)

| bond | radicals formed | bond dissociation enthalpy (kcal/mol) |
| --- | --- | --- |
| C-F | CC(C)[CH]Cc1ccccc1 + [F] | 115.5 |
| C-H | CC(C)C(F)Cc1cc[c]cc1 + [H] | 113.0 |
| C-H | CC(C)C(F)Cc1c[c]ccc1 + [H] | 112.6 |
| C-H | CC(C)C(F)Cc1[c]cccc1 + [H] | 112.1 |
| C-C | [CH2]C(F)C(C)C + [c]1ccccc1 | 103.7 |
| C-H | [CH2]C(C)C(F)Cc1ccccc1 + [H] | 101.6 |
| C-H | CC(C)[C](F)Cc1ccccc1 + [H] | 98.4 |
| C-H | C[C](C)C(F)Cc1ccccc1 + [H] | 96.5 |
| C-C | C[CH]C + F[CH]Cc1ccccc1 | 90.1 |
| C-H | CC(C)C(F)[CH]c1ccccc1 + [H] | 89.2 |
| C-C | [CH3] + C[CH]C(F)Cc1ccccc1 | 89.1 |
| C-C | CC(C)[CH]F + [CH2]c1ccccc1 | 79.3 |